Calculated positions (bohr), displacements from the relaxed shape (bohr), forces (hartree/bohr, ±0.00018) and work on the way back, half of force times distance (hartree), distorted molecules. Atoms in the order of the SMILES, hydrogens last

## O[C@@H]1COOO1

atom x y z dx dy dz Fx Fy Fz work
O1 2.444 -0.561 -2.121 -0.038 -0.131 -0.089 -0.0123 -0.0170 0.0259 -0.0002
C2 1.021 -0.975 0.277 -0.062 -0.047 0.151 0.0398 0.0762 -0.0845 0.0094
C3 -1.686 -0.408 -0.159 0.071 -0.084 0.036 -0.0398 0.0125 -0.0325 0.0025
O4 -2.164 1.490 1.701 0.134 0.038 -0.030 -0.0672 -0.0608 0.0063 0.0058
O5 0.088 2.509 1.847 -0.008 -0.199 -0.107 0.0232 0.1519 0.0011 0.0153
O6 1.866 0.769 2.070 0.092 0.205 -0.156 0.0254 -0.0800 0.0188 0.0085
H7 2.498 1.221 -2.472 0.306 -0.077 0.042 -0.0042 0.0002 0.0048 0.0005
H8 1.413 -2.738 0.742 -0.064 0.131 0.085 0.0214 -0.0785 0.0259 0.0047
H9 -2.910 -2.058 -0.013 0.064 -0.109 -0.128 -0.0010 0.0045 0.0122 0.0011
H10 -2.110 0.413 -2.100 -0.037 -0.066 -0.032 0.0148 -0.0091 0.0221 0.0003

Sum of the work: 0.0479 hartree. Energy above the relaxed shape: 0.0450 hartree

## N/C=C\C=C/C(F)(F)F

atom x y z dx dy dz Fx Fy Fz work
N1 1.869 -4.963 1.219 0.007 -0.030 0.127 -0.0191 -0.0058 -0.0802 0.0051
C2 1.133 -3.532 -1.050 0.037 0.008 -0.079 0.0001 0.0161 0.0790 0.0031
C3 0.214 -1.105 -0.968 0.001 0.043 0.010 0.0078 -0.0300 -0.0278 0.0008
C4 0.030 0.412 1.267 0.004 -0.003 0.020 0.0060 -0.0112 0.0146 -0.0002
C5 -0.854 2.769 1.390 -0.002 -0.023 0.030 -0.0061 0.0112 -0.0065 0.0002
C6 -1.808 4.199 -0.826 -0.009 -0.015 0.056 -0.0038 0.0033 -0.0405 0.0011
F7 -0.033 4.494 -2.705 0.001 -0.008 -0.021 -0.0093 -0.0051 0.0166 0.0002
F8 -3.806 3.047 -2.041 -0.030 -0.040 -0.037 0.0162 0.0104 0.0169 0.0008
F9 -2.538 6.555 -0.246 0.016 0.022 -0.032 -0.0006 -0.0114 0.0045 0.0002
H10 2.352 -3.995 2.706 0.011 -0.007 0.041 0.0123 0.0150 0.0220 -0.0005
H11 3.024 -6.417 0.714 0.008 -0.026 -0.006 -0.0031 0.0094 0.0116 0.0002
H12 1.182 -4.615 -2.708 0.041 -0.035 0.021 0.0007 -0.0102 -0.0201 0.0000
H13 -0.386 -0.397 -2.831 0.012 -0.007 -0.061 0.0023 0.0018 0.0154 0.0005
H14 0.647 -0.408 3.094 0.007 -0.021 0.066 -0.0037 0.0048 -0.0150 0.0006
H15 -0.919 3.831 3.101 0.003 0.014 -0.018 0.0002 0.0018 0.0094 0.0001

Sum of the work: 0.0120 hartree. Energy above the relaxed shape: 0.0125 hartree

## CC(=O)CC(=N)OC(C)=O

atom x y z dx dy dz Fx Fy Fz work
C1 1.163 2.723 -4.146 0.061 -0.008 0.065 -0.0957 0.0306 -0.0267 0.0039
C2 -0.771 1.557 -2.175 -0.202 -0.072 0.024 0.0838 0.0418 -0.0273 0.0103
O3 -1.988 -0.221 -2.737 0.070 -0.165 -0.117 -0.0355 -0.0298 0.0028 -0.0011
C4 -0.329 2.744 0.349 -0.064 -0.022 -0.065 -0.0116 -0.0193 0.0291 0.0004
C5 -1.415 1.186 2.498 0.012 -0.062 -0.003 -0.0514 0.0340 0.0667 0.0015
N6 -2.891 2.253 4.235 -0.036 -0.011 0.122 0.0583 0.0117 -0.0901 0.0066
O7 -1.039 -1.418 2.729 -0.005 -0.072 0.134 0.0057 0.0292 -0.0199 0.0024
C8 0.902 -2.412 1.413 -0.077 0.069 -0.039 0.0333 -0.0627 0.0101 0.0036
C9 0.550 -5.313 1.193 0.041 -0.059 -0.020 -0.0476 0.0616 0.0432 0.0032
O10 2.853 -1.440 0.731 0.018 -0.064 -0.035 -0.0230 0.0153 0.0028 0.0007
H11 2.976 2.161 -3.863 -0.059 0.051 -0.012 0.0518 -0.0199 0.0139 0.0021
H12 1.061 4.868 -4.128 -0.027 0.079 0.003 0.0024 -0.0258 0.0015 0.0010
H13 0.440 2.055 -6.029 -0.060 -0.024 0.032 0.0126 0.0079 0.0161 0.0002
H14 1.699 3.045 0.659 -0.035 -0.035 -0.116 -0.0061 -0.0030 -0.0056 -0.0005
H15 -1.257 4.559 0.436 -0.050 -0.039 0.001 -0.0039 0.0053 0.0008 0.0000
H16 -3.482 1.018 5.440 -0.019 0.059 0.053 -0.0133 -0.0372 0.0331 0.0001
H17 -0.172 -6.111 2.955 -0.013 -0.089 -0.043 0.0098 0.0018 0.0001 0.0001
H18 -0.977 -5.458 -0.039 -0.004 0.069 0.150 -0.0246 -0.0106 -0.0292 0.0025
H19 2.158 -6.051 0.515 -0.071 0.141 -0.097 0.0550 -0.0310 -0.0215 0.0031

Sum of the work: 0.0403 hartree. Energy above the relaxed shape: 0.0409 hartree

## CP(C)[C@@H]1C[C@@H]1CCO

atom x y z dx dy dz Fx Fy Fz work
C1 -4.180 0.110 3.431 -0.158 -0.003 0.156 0.0453 -0.0077 -0.0767 0.0095
P2 -0.535 0.484 3.330 0.025 0.106 0.119 -0.0143 -0.0383 -0.0169 0.0032
C3 0.207 -1.916 5.723 -0.003 -0.071 -0.038 -0.0345 -0.0100 -0.0479 -0.0013
C4 0.305 -1.658 0.450 0.217 0.020 -0.088 -0.0689 0.0240 0.0744 0.0105
C5 2.616 -1.469 -0.843 -0.015 0.051 -0.088 0.0832 -0.0010 -0.0116 0.0001
C6 0.160 -0.570 -2.078 -0.131 0.079 0.038 0.0523 -0.1299 0.0186 0.0082
C7 0.049 1.787 -2.787 0.153 -0.323 -0.077 -0.1025 0.2940 -0.0567 0.0531
C8 0.761 3.043 -5.440 -0.270 0.223 -0.190 0.1054 -0.1432 0.0825 0.0380
O9 3.780 2.561 -5.383 0.085 0.028 -0.074 -0.0284 -0.0319 0.0021 0.0017
H10 -4.702 -1.966 3.365 -0.062 -0.112 0.156 0.0006 0.0301 0.0042 0.0014
H11 -4.595 1.184 1.533 0.221 0.065 -0.130 -0.0066 -0.0237 0.0376 0.0039
H12 -4.675 1.214 4.988 0.077 0.230 -0.004 -0.0189 0.0101 0.0247 -0.0004
H13 2.110 -2.102 5.819 -0.131 0.073 0.028 0.0617 -0.0183 -0.0066 0.0048
H14 -0.158 -1.245 7.444 0.173 -0.214 -0.129 -0.0232 0.0369 0.0723 0.0106
H15 -0.834 -3.690 5.688 -0.075 -0.040 0.166 0.0042 -0.0029 -0.0131 0.0012
H16 -0.571 -3.481 0.427 0.141 0.083 -0.245 -0.0041 -0.0086 0.0109 0.0020
H17 3.483 -3.306 -1.470 -0.038 -0.039 -0.149 -0.0051 0.0258 0.0057 0.0008
H18 3.991 0.083 -0.144 0.087 0.147 -0.053 -0.0239 -0.0291 -0.0183 0.0027
H19 -0.517 -1.934 -3.336 -0.104 -0.011 0.223 -0.0122 -0.0156 -0.0244 0.0020
H20 -2.323 2.510 -3.030 -0.195 -0.023 -0.273 0.0487 -0.0213 0.0149 0.0065
H21 0.683 3.631 -1.600 -0.051 0.352 -0.367 -0.0075 -0.0598 -0.0042 0.0096
H22 0.766 4.895 -5.562 0.099 0.094 0.106 -0.0163 0.0865 -0.0052 -0.0030
H23 0.177 1.841 -6.825 0.026 0.152 -0.081 -0.0237 -0.0164 -0.0494 -0.0004
H24 4.023 0.729 -4.783 -0.048 -0.138 -0.084 -0.0114 0.0503 -0.0169 0.0025

Sum of the work: 0.1674 hartree. Energy above the relaxed shape: 0.1713 hartree

## FCc1cccc(Br)c1

atom x y z dx dy dz Fx Fy Fz work
F1 0.462 -5.078 2.823 0.006 -0.081 0.018 0.0138 0.0188 0.0040 0.0007
C2 1.888 -2.798 2.637 0.032 0.013 0.105 -0.0165 -0.0447 -0.0710 0.0043
C3 0.545 -1.049 0.838 0.003 -0.085 0.016 0.0112 0.0447 -0.0044 0.0019
C4 -1.763 -1.561 -0.308 0.003 -0.036 -0.015 0.0117 0.0219 -0.0050 0.0003
C5 -2.915 0.229 -1.901 0.001 -0.003 -0.022 -0.0097 -0.0214 0.0034 0.0000
C6 -1.791 2.527 -2.363 -0.007 -0.022 0.000 -0.0181 0.0040 -0.0115 0.0000
C7 0.463 3.076 -1.300 -0.061 -0.003 -0.072 0.0467 -0.0063 0.0381 0.0028
Br8 2.080 6.241 -1.877 -0.022 0.022 -0.015 -0.0041 -0.0044 -0.0009 0.0000
C9 1.678 1.382 0.377 -0.019 0.025 0.022 -0.0121 -0.0191 -0.0115 0.0003
H10 3.730 -3.330 1.817 0.039 0.010 0.058 -0.0065 0.0020 0.0073 -0.0001
H11 2.080 -2.029 4.383 -0.047 -0.021 -0.026 0.0048 0.0201 0.0537 0.0010
H12 -2.558 -3.325 0.090 0.095 -0.002 0.014 -0.0162 -0.0221 0.0010 0.0007
H13 -4.728 -0.205 -2.811 -0.017 0.003 -0.063 0.0096 0.0014 0.0065 0.0003
H14 -2.654 3.946 -3.507 0.008 0.030 0.088 -0.0074 0.0029 -0.0082 0.0003
H15 3.535 1.807 1.166 0.040 -0.015 -0.045 -0.0071 0.0021 -0.0014 0.0001

Sum of the work: 0.0127 hartree. Energy above the relaxed shape: 0.0124 hartree

## CO/C=C(/O)CCOC

atom x y z dx dy dz Fx Fy Fz work
C1 4.636 5.224 1.875 0.000 0.000 0.000 0.0164 0.0209 0.0183 0.0000
O2 2.394 3.952 1.646 -0.017 0.146 0.213 -0.0168 -0.0595 -0.0695 0.0116
C3 2.577 2.343 -0.703 0.000 0.000 0.000 -0.0101 0.0235 0.0403 0.0000
C4 1.610 0.016 -0.781 0.000 0.000 0.000 -0.0010 0.0031 0.0035 0.0000
O5 1.795 -1.334 -2.986 0.000 0.000 0.000 0.0010 0.0023 0.0021 0.0000
C6 0.329 -1.248 1.396 0.000 0.000 0.000 -0.0011 -0.0005 0.0004 0.0000
C7 -2.449 -1.746 0.889 0.000 0.000 0.000 -0.0002 0.0007 -0.0009 0.0000
O8 -2.642 -3.430 -1.193 0.000 0.000 0.000 0.0001 -0.0002 -0.0005 0.0000
C9 -5.176 -3.793 -1.946 0.000 0.000 0.000 -0.0001 -0.0003 0.0005 0.0000
H10 4.266 6.428 3.495 0.000 0.000 0.000 0.0107 0.0066 0.0021 0.0000
H11 6.236 3.987 2.279 0.000 0.000 0.000 0.0008 -0.0011 -0.0004 0.0000
H12 5.091 6.402 0.242 0.000 0.000 0.000 -0.0007 0.0000 -0.0017 0.0000
H13 3.469 3.190 -2.341 0.000 0.000 0.000 -0.0003 0.0042 0.0049 0.0000
H14 0.367 -2.472 -3.022 0.000 0.000 0.000 0.0000 -0.0004 0.0007 0.0000
H15 1.259 -3.050 1.785 0.000 0.000 0.000 0.0002 0.0003 -0.0002 0.0000
H16 0.499 -0.049 3.057 0.000 0.000 0.000 0.0003 0.0004 0.0002 0.0000
H17 -3.359 -2.592 2.542 0.000 0.000 0.000 0.0001 0.0001 0.0003 0.0000
H18 -3.426 0.024 0.437 0.000 0.000 0.000 0.0003 -0.0004 0.0003 0.0000
H19 -6.024 -2.013 -2.555 0.000 0.000 0.000 -0.0002 0.0003 -0.0001 0.0000
H20 -5.172 -5.120 -3.511 0.000 0.000 0.000 0.0001 0.0000 0.0000 0.0000
H21 -6.297 -4.571 -0.394 0.000 0.000 0.000 0.0003 0.0001 -0.0002 0.0000

Sum of the work: 0.0116 hartree. Energy above the relaxed shape: 0.0129 hartree